## Bond strengths (calculated, gas phase, 298.15 K, some bonds left out, machine-learned potential, ±0.5 kcal/mol)

### CN(C)C1CCCC1S

bond: radicals formed, bond dissociation enthalpy (kcal/mol)
C-N: [CH3] + C[N]C1CCCC1S, 78.4
C-N: C[N]C + SC1[CH]CCC1, 77.5
C-S: CN(C)C1[CH]CCC1 + [SH], 74.2
C-H: [CH2]N(C)C1CCCC1S + [H], 93.1
C-H: CN(C)[C]1CCCC1S + [H], 88.4
C-H: CN(C)C1[CH]CCC1S + [H], 98.2
C-H: CN(C)C1C[CH]CC1S + [H], 96.9
C-H: CN(C)C1CC[CH]C1S + [H], 96.7
C-H: CN(C)C1CCC[C]1S + [H], 90.3
S-H: CN(C)C1CCCC1[S] + [H], 87.9

### COC1CCCC1Br

C-O: [CH3] + [O]C1CCCC1Br, 83.0
C-O: C[O] + BrC1[CH]CCC1, 81.1
C-Br: COC1[CH]CCC1 + [Br], 70.6
C-H: [CH2]OC1CCCC1Br + [H], 95.6
C-H: COC1[CH]CCC1Br + [H], 99.4
C-H: COC1C[CH]CC1Br + [H], 97.7
C-H: COC1CC[CH]C1Br + [H], 95.3
C-H: COC1CCC[C]1Br + [H], 96.5

### COC1CCCC1C#N

C-O: [CH3] + N#CC1CCCC1[O], 83.6
C-O: C[O] + N#CC1[CH]CCC1, 85.2
C-C: COC1[CH]CCC1 + [C]#N, 119.2
C-H: [CH2]OC1CCCC1C#N + [H], 96.1
C-H: CO[C]1CCCC1C#N + [H], 94.9
C-H: COC1[CH]CCC1C#N + [H], 98.1
C-H: COC1C[CH]CC1C#N + [H], 98.1
C-H: COC1CC[CH]C1C#N + [H], 99.3
C-H: COC1CCC[C]1C#N + [H], 89.2

### COC1CCCC1CN

C-O: [CH3] + NCC1CCCC1[O], 82.7
C-O: C[O] + NCC1[CH]CCC1, 84.8
C-C: COC1[CH]CCC1 + [CH2]N, 80.6
C-N: [CH2]C1CCCC1OC + [NH2], 86.3
C-H: [CH2]OC1CCCC1CN + [H], 94.7
C-H: CO[C]1CCCC1CN + [H], 94.5
C-H: COC1[CH]CCC1CN + [H], 97.1
C-H: COC1C[CH]CC1CN + [H], 97.0
C-H: COC1CC[CH]C1CN + [H], 97.1
C-H: COC1CCC[C]1CN + [H], 95.5
C-H: COC1CCCC1[CH]N + [H], 92.1
N-H: COC1CCCC1C[NH] + [H], 100.1

### COC1CCCC1N

C-O: [CH3] + NC1CCCC1[O], 81.5
C-O: C[O] + NC1[CH]CCC1, 85.1
C-N: COC1[CH]CCC1 + [NH2], 85.2
C-H: [CH2]OC1CCCC1N + [H], 95.5
C-H: CO[C]1CCCC1N + [H], 94.8
C-H: COC1[CH]CCC1N + [H], 97.1
C-H: COC1C[CH]CC1N + [H], 96.5
C-H: COC1CC[CH]C1N + [H], 97.2
C-H: COC1CCC[C]1N + [H], 90.5
N-H: COC1CCCC1[NH] + [H], 100.5

### COC1CCCC1SC

C-O: [CH3] + CSC1CCCC1[O], 83.2
C-O: C[O] + CSC1[CH]CCC1, 84.6
C-S: COC1[CH]CCC1 + C[S], 72.0
C-S: COC1CCCC1[S] + [CH3], 74.2
C-H: [CH2]OC1CCCC1SC + [H], 95.6
C-H: CO[C]1CCCC1SC + [H], 93.6
C-H: COC1[CH]CCC1SC + [H], 98.5
C-H: COC1C[CH]CC1SC + [H], 97.3
C-H: COC1CC[CH]C1SC + [H], 96.6
C-H: COC1CCC[C]1SC + [H], 90.5
C-H: [CH2]SC1CCCC1OC + [H], 93.8

### COOC1CCCC1

C-O: [CH3] + [O]OC1CCCC1, 65.6
O-O: C[O] + [O]C1CCCC1, 38.1
C-O: CO[O] + [CH]1CCCC1, 68.0
C-H: COOC1[CH]CCC1 + [H], 96.9
C-H: COOC1C[CH]CC1 + [H], 96.5

### COOC1CCCC1C

C-O: [CH3] + CC1CCCC1O[O], 66.2
O-O: C[O] + CC1CCCC1[O], 38.3
C-O: CO[O] + CC1[CH]CCC1, 68.5
C-C: COOC1[CH]CCC1 + [CH3], 87.0
C-H: COOC1[CH]CCC1C + [H], 98.0
C-H: COOC1C[CH]CC1C + [H], 96.9
C-H: COOC1CC[CH]C1C + [H], 97.6
C-H: COOC1CCC[C]1C + [H], 94.7
C-H: [CH2]C1CCCC1OOC + [H], 101.7